**Bond strengths, computed (gas phase, 298.15 K, machine-learned potential, ±0.6 kcal/mol)**

COc1cccc(NCCO)c1

| bond | radicals formed | bond dissociation enthalpy (kcal/mol) |
| --- | --- | --- |
| C-O | methyl radical ([CH3]) + [O]c1cccc(NCCO)c1 | 63.5 |
| C-N | COc1cccc([NH])c1 + [CH2]CO | 74.0 |
| C-C | [CH2]Nc1cccc(OC)c1 + [CH2]O | 78.9 |
| N-H | COc1cccc([N]CCO)c1 + hydrogen atom ([H]) | 86.9 |
| C-H | COc1cccc(N[CH]CO)c1 + hydrogen atom ([H]) | 89.9 |
| C-H | COc1cccc(NC[CH]O)c1 + hydrogen atom ([H]) | 94.0 |
| C-O | [CH2]CNc1cccc(OC)c1 + hydroxyl radical ([OH]) | 95.5 |
| C-H | [CH2]Oc1cccc(NCCO)c1 + hydrogen atom ([H]) | 97.6 |
| C-N | COc1c[c]ccc1 + [NH]CCO | 99.9 |
| C-O | methoxy radical (C[O]) + OCCNc1c[c]ccc1 | 101.9 |
| O-H | COc1cccc(NCC[O])c1 + hydrogen atom ([H]) | 105.6 |
| C-H | COc1c[c]cc(NCCO)c1 + hydrogen atom ([H]) | 112.3 |
| C-H | COc1[c]c(NCCO)ccc1 + hydrogen atom ([H]) | 112.5 |
| C-H | COc1cc[c]c(NCCO)c1 + hydrogen atom ([H]) | 113.4 |
| C-H | COc1[c]ccc(NCCO)c1 + hydrogen atom ([H]) | 113.7 |

COc1cccc(NCN(C)C)c1

| bond | radicals formed | bond dissociation enthalpy (kcal/mol) |
| --- | --- | --- |
| C-O | methyl radical ([CH3]) + CN(C)CNc1cccc([O])c1 | 64.2 |
| C-N | COc1cccc([NH])c1 + [CH2]N(C)C | 67.3 |
| C-N | [CH2]Nc1cccc(OC)c1 + C[N]C | 73.5 |
| C-N | C[N]CNc1cccc(OC)c1 + methyl radical ([CH3]) | 80.0 |
| N-H | COc1cccc([N]CN(C)C)c1 + hydrogen atom ([H]) | 89.5 |
| C-H | COc1cccc(N[CH]N(C)C)c1 + hydrogen atom ([H]) | 90.8 |
| C-H | [CH2]N(C)CNc1cccc(OC)c1 + hydrogen atom ([H]) | 92.1 |
| C-H | [CH2]Oc1cccc(NCN(C)C)c1 + hydrogen atom ([H]) | 97.3 |
| C-N | COc1c[c]ccc1 + CN(C)C[NH] | 101.2 |
| C-O | methoxy radical (C[O]) + CN(C)CNc1c[c]ccc1 | 101.8 |
| C-H | COc1c[c]cc(NCN(C)C)c1 + hydrogen atom ([H]) | 112.3 |
| C-H | COc1[c]c(NCN(C)C)ccc1 + hydrogen atom ([H]) | 113.0 |
| C-H | COc1[c]ccc(NCN(C)C)c1 + hydrogen atom ([H]) | 113.7 |
| C-H | COc1cc[c]c(NCN(C)C)c1 + hydrogen atom ([H]) | 114.0 |